## Bonds broken and formed, computed (gas phase, 298.15 K, bond dissociation enthalpies in kJ/mol, ±2 kJ/mol)

CC(=O)C1COC(C)C1 + S (hydrogen sulfide) -> CC(=O)S + CC1CCCO1
Broken: C-C in CC(=O)C1COC(C)C1 339.5, S-H in S (hydrogen sulfide) 380.5
Formed: C-S in CC(=O)S 310.1, C-H in CC1CCCO1 409.1
ΔH = 720.0 - 719.2 = 0.8 kJ/mol

O=C(O)CC#CCCl + N (ammonia) -> NCCl + C#CCC(=O)O (carboxymethylacetylene)
Broken: C-C in O=C(O)CC#CCCl 505.3, N-H in N (ammonia) 448.6
Formed: C-N in NCCl 372.5, C-H in C#CCC(=O)O (carboxymethylacetylene) 560.0
ΔH = 953.9 - 932.5 = 21.4 kJ/mol

COC(=O)c1ccnc(C=O)c1 + OO (hydrogen peroxide) -> COC(=O)c1ccnc(O)c1 + O=CO (formic acid)
Broken: C-C in COC(=O)c1ccnc(C=O)c1 393.3, O-O in OO (hydrogen peroxide) 209.5
Formed: C-O in COC(=O)c1ccnc(O)c1 481.9, C-O in O=CO (formic acid) 456.8
ΔH = 602.8 - 938.7 = -335.9 kJ/mol